Enthalpies of homolysis (calculated, gas phase, 298.15 K, from a machine-learned potential, ±0.5 kcal/mol)

**COCCCOC=O**

bond: radicals formed | enthalpy of homolysis (kcal/mol)
C-H: COC[CH]COC=O + hydrogen atom, [H] | 101.8
C-O: COCCC[O] + formyl radical, [CH]=O | 99.7
C-H: COCC[CH]OC=O + hydrogen atom, [H] | 98.8
C-H: COCCCO[C]=O + hydrogen atom, [H] | 98.7
C-H: [CH2]OCCCOC=O + hydrogen atom, [H] | 96.4
C-H: CO[CH]CCOC=O + hydrogen atom, [H] | 95.5
C-O: [CH2]CCOC + [O]C=O | 92.7
C-C: [CH2]COC + [CH2]OC=O | 91.0
C-C: [CH2]OC + [CH2]COC=O | 88.1
C-O: methoxy radical, C[O] + [CH2]CCOC=O | 86.6
C-O: methyl radical, [CH3] + [O]CCCOC=O | 84.1

**COc1ccc(CCOC=O)cc1**

C-H: COc1[c]cc(CCOC=O)cc1 + hydrogen atom, [H] | 112.5
C-H: COc1c[c]c(CCOC=O)cc1 + hydrogen atom, [H] | 112.4
C-C: COc1cc[c]cc1 + [CH2]COC=O | 104.8
C-O: methoxy radical, C[O] + O=COCCc1cc[c]cc1 | 101.8
C-O: COc1ccc(CC[O])cc1 + formyl radical, [CH]=O | 100.2
C-H: COc1ccc(CCO[C]=O)cc1 + hydrogen atom, [H] | 99.0
C-H: COc1ccc(C[CH]OC=O)cc1 + hydrogen atom, [H] | 98.9
C-H: [CH2]Oc1ccc(CCOC=O)cc1 + hydrogen atom, [H] | 97.6
C-O: [CH2]Cc1ccc(OC)cc1 + [O]C=O | 92.9
C-H: COc1ccc([CH]COC=O)cc1 + hydrogen atom, [H] | 88.6
C-C: [CH2]c1ccc(OC)cc1 + [CH2]OC=O | 77.7
C-O: methyl radical, [CH3] + [O]c1ccc(CCOC=O)cc1 | 64.5

**CP(C)CCOC=O**

C-O: CP(C)CC[O] + formyl radical, [CH]=O | 100.2
C-H: CP(C)CCO[C]=O + hydrogen atom, [H] | 98.9
C-H: [CH2]P(C)CCOC=O + hydrogen atom, [H] | 97.7
C-H: CP(C)C[CH]OC=O + hydrogen atom, [H] | 97.0
C-H: CP(C)[CH]COC=O + hydrogen atom, [H] | 96.0
C-O: [CH2]CP(C)C + [O]C=O | 90.6
C-C: [CH2]P(C)C + [CH2]OC=O | 84.5
C-P: methyl radical, [CH3] + C[P]CCOC=O | 74.6
C-P: C[P]C + [CH2]COC=O | 73.7